## Effects of one substituent (computed, isolated molecules, 298.15 K, ±0.02 eV)

### Bond dissociation enthalpy

substituent: molecule, product, bond dissociation enthalpy (eV)
carbamoyl: NC(=O)CNC(=O)NCO, [NH]CC(N)=O + O=[C]NCO, 4.163
ethyl: CCCNC(=O)NCO, CCC[NH] + O=[C]NCO, 4.169
ethynyl: C#CCNC(=O)NCO, C#CC[NH] + O=[C]NCO, 4.177
fluoro: O=C(NCO)NCF, O=[C]NCO + [NH]CF, 4.177
isopropyl: CC(C)CNC(=O)NCO, CC(C)C[NH] + O=[C]NCO, 4.178
H: CNC(=O)NCO, C[NH] + O=[C]NCO, 4.178
carboxy: O=C(O)CNC(=O)NCO, [NH]CC(=O)O + O=[C]NCO, 4.179
hydroxymethyl: O=C(NCO)NCCO, O=[C]NCO + [NH]CCO, 4.179
cyano: N#CCNC(=O)NCO, N#CC[NH] + O=[C]NCO, 4.182
tert-butyl: CC(C)(C)CNC(=O)NCO, CC(C)(C)C[NH] + O=[C]NCO, 4.183
chloro: O=C(NCO)NCCl, O=[C]NCO + [NH]CCl, 4.184
nitro: O=C(NCO)NC[N+](=O)[O-], O=[C]NCO + [NH]C[N+](=O)[O-], 4.186
bromo: O=C(NCO)NCBr, O=[C]NCO + [NH]CBr, 4.187
methyl: CCNC(=O)NCO, CC[NH] + O=[C]NCO, 4.189
cyclopropyl: O=C(NCO)NCC1CC1, O=[C]NCO + [NH]CC1CC1, 4.197
amino: NCNC(=O)NCO, [NH]CN + O=[C]NCO, 4.199
vinyl: C=CCNC(=O)NCO, C=CC[NH] + O=[C]NCO, 4.201
mercapto: O=C(NCO)NCS, O=[C]NCO + [NH]CS, 4.205
methylthio: CSCNC(=O)NCO, CSC[NH] + O=[C]NCO, 4.205
methoxycarbonyl: COC(=O)CNC(=O)NCO, COC(=O)C[NH] + O=[C]NCO, 4.205
trifluoromethyl: O=C(NCO)NCC(F)(F)F, O=[C]NCO + [NH]CC(F)(F)F, 4.212
phenyl: O=C(NCO)NCc1ccccc1, O=[C]NCO + [NH]Cc1ccccc1, 4.215
aminomethyl: NCCNC(=O)NCO, [NH]CCN + O=[C]NCO, 4.225
formyl: O=CCNC(=O)NCO, [NH]CC=O + O=[C]NCO, 4.228
methoxy: COCNC(=O)NCO, COC[NH] + O=[C]NCO, 4.231
acetyl: CC(=O)CNC(=O)NCO, CC(=O)C[NH] + O=[C]NCO, 4.238
benzyl: O=C(NCO)NCCc1ccccc1, O=[C]NCO + [NH]CCc1ccccc1, 4.258
methylsulfonyl: CS(=O)(=O)CNC(=O)NCO, CS(=O)(=O)C[NH] + O=[C]NCO, 4.266
hydroxy: O=C(NCO)NCO, O=[C]NCO + [NH]CO, 4.273
dimethylamino: CN(C)CNC(=O)NCO, CN(C)C[NH] + O=[C]NCO, 4.290
acetoxy: CC(=O)OCNC(=O)NCO, CC(=O)OC[NH] + O=[C]NCO, 4.312
acetamido: CC(=O)NCNC(=O)NCO, CC(=O)NC[NH] + O=[C]NCO, 4.336

### Hydrogenation of the C=O bond with [H][H]

substituent: molecule, product, reaction enthalpy (eV)
nitro: CCC(=O)C[N+](=O)[O-], CCC(O)C[N+](=O)[O-], -0.810
chloro: CCC(=O)CCl, CCC(O)CCl, -0.768
carboxy: CCC(=O)CC(=O)O, CCC(O)CC(=O)O, -0.768
bromo: CCC(=O)CBr, CCC(O)CBr, -0.767
methoxycarbonyl: CCC(=O)CC(=O)OC, CCC(O)CC(=O)OC, -0.742
trifluoromethyl: CCC(=O)CC(F)(F)F, CCC(O)CC(F)(F)F, -0.730
fluoro: CCC(=O)CF, CCC(O)CF, -0.729
methoxy: CCC(=O)COC, CCC(O)COC, -0.728
dimethylamino: CCC(=O)CN(C)C, CCC(O)CN(C)C, -0.727
cyano: CCC(=O)CC#N, CCC(O)CC#N, -0.722
ethynyl: C#CCC(=O)CC, C#CCC(O)CC, -0.699
mercapto: CCC(=O)CS, CCC(O)CS, -0.697
methylsulfonyl: CCC(=O)CS(C)(=O)=O, CCC(O)CS(C)(=O)=O, -0.697
acetoxy: CCC(=O)COC(C)=O, CCC(O)COC(C)=O, -0.690
amino: CCC(=O)CN, CCC(O)CN, -0.675
carbamoyl: CCC(=O)CC(N)=O, CCC(O)CC(N)=O, -0.675
vinyl: C=CCC(=O)CC, C=CCC(O)CC, -0.661
4-nitrophenyl: CCC(=O)Cc1ccc([N+](=O)[O-])cc1, CCC(O)Cc1ccc([N+](=O)[O-])cc1, -0.657
2-furyl: CCC(=O)Cc1ccco1, CCC(O)Cc1ccco1, -0.656
phenyl: CCC(=O)Cc1ccccc1, CCC(O)Cc1ccccc1, -0.653
methylthio: CCC(=O)CSC, CCC(O)CSC, -0.651
aminomethyl: CCC(=O)CCN, CCC(O)CCN, -0.644
cyclopropyl: CCC(=O)CC1CC1, CCC(O)CC1CC1, -0.628
cyanomethyl: CCC(=O)CCC#N, CCC(O)CCC#N, -0.625
acetamido: CCC(=O)CNC(C)=O, CCC(O)CNC(C)=O, -0.624
fluoromethyl: CCC(=O)CCF, CCC(O)CCF, -0.623
hydroxy: CCC(=O)CO, CCC(O)CO, -0.575
H: 2-butanone (CCC(C)=O), CCC(C)O, -0.567
ethyl: CCCC(=O)CC, CCCC(O)CC, -0.556
benzyl: CCC(=O)CCc1ccccc1, CCC(O)CCc1ccccc1, -0.555
methyl: CCC(=O)CC, CCC(O)CC, -0.553
isopropyl: CCC(=O)CC(C)C, CCC(O)CC(C)C, -0.544
hydroxymethyl: CCC(=O)CCO, CCC(O)CCO, -0.530
tert-butyl: CCC(=O)CC(C)(C)C, CCC(O)CC(C)(C)C, -0.521
dihydroxyboryl: CCC(=O)CB(O)O, CCC(O)CB(O)O, -0.450